Calculated isomers (gas phase, 298.15 K):

**C5H9N3O (±0.4 kcal/mol)**

| isomer | enthalpy above the lowest of these (kcal/mol) |
| --- | --- |
| CNC(=O)[C@@H](N)CC#N | 0.0 |
| N#CN1CCO[C@@H](N)C1 | 26.7 |
| N#CCCNC(=O)CN | 0.4 |

**C14H15NO (±0.3 kcal/mol)**

| isomer | enthalpy above the lowest of these (kcal/mol) |
| --- | --- |
| Cc1ccc([C@H]2C=C[C@H](C(N)=O)C=C2)cc1 | 0.5 |
| Cc1ccc([C@H]2C=C[C@@H](C(N)=O)C=C2)cc1 | 0.0 |

**C6H9BrF3N (±0.2 kcal/mol)**

| isomer | enthalpy above the lowest of these (kcal/mol) |
| --- | --- |
| FC(F)(F)[C@@H]1CCC[C@@H](Br)N1 | 0.0 |
| FC(F)(F)[C@@H]1CCC[C@H](Br)N1 | 6.8 |

**C8H12O3 (±0.2 kcal/mol)**

| isomer | enthalpy above the lowest of these (kcal/mol) |
| --- | --- |
| O=C(O)CC/C(O)=C/C1CC1 | 0.0 |
| O=C(O)CC/C(O)=C\C1CC1 | 1.5 |

**C19H30ClNS (±0.3 kcal/mol)**

| isomer | enthalpy above the lowest of these (kcal/mol) |
| --- | --- |
| C=C[C@@H]1CCC[C@@]2(/C=N/[C@@]3(Cl)C[C@@H](C)C[C@@H](C(C)C)C3)S[C@@H]12 | 0.0 |
| C=C[C@@H]1CCC[C@@]2(/C=N/[C@@]3(Cl)C[C@@H](C)C[C@H](C(C)C)C3)S[C@@H]12 | 4.3 |
| C=C[C@@H]1CCC[C@@]2(/C=N/[C@]3(Cl)C[C@@H](C)C[C@@H](C(C)C)C3)S[C@H]12 | 30.2 |

**C7H9FO4 (±0.2 kcal/mol)**

| isomer | enthalpy above the lowest of these (kcal/mol) |
| --- | --- |
| COC(=O)[C@@H](O)/C=C\C(=O)CF | 2.5 |
| COC(=O)[C@@H](O)/C=C/C(=O)CF | 0.0 |

**C9H15N3OS (±0.6 kcal/mol)**

| isomer | enthalpy above the lowest of these (kcal/mol) |
| --- | --- |
| Nc1csnc1[C@@H](O)C1CCNCC1 | 0.0 |
| CCO[C@@]1(NN)S[C@H]2CCC[C@]21C#N | 31.0 |

**C8H14N2O2 (±0.2 kcal/mol)**

| isomer | enthalpy above the lowest of these (kcal/mol) |
| --- | --- |
| NC(=O)[C@H]1CC[C@@H](C(N)=O)CC1 | 1.7 |
| NC(=O)[C@H]1CC[C@H](C(N)=O)CC1 | 0.0 |